# Conformers, computed (gas phase, atoms numbered as in the SMILES, hydrogens last, from a machine-learned potential, ±0.4 kJ/mol)

## C=C(/C=C\Cc1ccccc1)C(=O)O

conformer	shape	relative energy (kJ/mol)
1	C1-C2-C3-C4 42°; C3-C4-C5-C6 135°; C4-C5-C6-C7 121°; C1-C2-C12-O13 175°; C2-C12-O14-H26 -180°	0.00
2	C1-C2-C3-C4 39°; C3-C4-C5-C6 137°; C4-C5-C6-C7 117°; C1-C2-C12-O13 173°; C2-C12-O14-H26 179°	0.09
3	C1-C2-C3-C4 -44°; C3-C4-C5-C6 -132°; C4-C5-C6-C7 -121°; C1-C2-C12-O13 3°; C2-C12-O14-H26 180°	1.54
4	C1-C2-C3-C4 43°; C3-C4-C5-C6 135°; C4-C5-C6-C7 -65°; C1-C2-C12-O13 -4°; C2-C12-O14-H26 -179°	1.62
5	C1-C2-C3-C4 -51°; C3-C4-C5-C6 126°; C4-C5-C6-C7 -87°; C1-C2-C12-O13 -174°; C2-C12-O14-H26 -180°	4.54

## CC(=O)OCNS(=O)(=O)c1cccc(CO)c1

conformer	shape	relative energy (kJ/mol)
1	C1-C2-O4-C5 174°; C2-O4-C5-N6 -125°; O4-C5-N6-S7 91°; C5-N6-S7-O8 53°; N6-S7-C10-C11 -83°; hydrogen bond O16-H···O3 2.02 Å	0.00
2	C1-C2-O4-C5 174°; C2-O4-C5-N6 -129°; O4-C5-N6-S7 91°; C5-N6-S7-O8 -176°; N6-S7-C10-C11 -85°; hydrogen bond O16-H···O3 2.04 Å	3.95
3	C1-C2-O4-C5 -176°; C2-O4-C5-N6 65°; O4-C5-N6-S7 70°; C5-N6-S7-O8 174°; N6-S7-C10-C11 -78°	4.45
4	C1-C2-O4-C5 175°; C2-O4-C5-N6 -126°; O4-C5-N6-S7 88°; C5-N6-S7-O8 51°; N6-S7-C10-C11 -82°	13.20

## FC(F)[C@H]1Sc2nccnc2[C@H]1F

conformer	shape	relative energy (kJ/mol)
1	F1-C2-C4-S5 175°	0.00
2	F1-C2-C4-S5 -56°	9.58
3	F1-C2-C4-S5 70°	13.71
4	F1-C2-C4-S5 51°	14.76
5	F1-C2-C4-S5 -59°	16.96

## FC(F)[C@H]1Sc2nccnc2[C@@H]1F

conformer	shape	relative energy (kJ/mol)
1	F1-C2-C4-S5 172°	0.00
2	F1-C2-C4-S5 -62°	3.69
3	F1-C2-C4-S5 55°	8.04

## C1CC[C@H]2OCCC[C@H]2OC1

conformer	shape	relative energy (kJ/mol)
1	C3 on C4 axial; O10 on C9 equatorial	0.00
2	differs in other angles	9.52
3	C3 on C4 axial; O10 on C9 equatorial	13.40
4	differs in other angles	18.43

## C1CC[C@H]2OCCC[C@@H]2OC1

conformer	shape	relative energy (kJ/mol)
1	C3 on C4 equatorial; O10 on C9 equatorial	0.00
2	differs in other angles	20.32
3	differs in other angles	25.26
4	differs in other angles	30.53